Conformers of OB(O)/C=C/C=C/C=C/OC(F)(F)F, calculated (isolated molecules, atoms numbered as in the SMILES, hydrogens last, machine-learned potential, ±0.1 kcal/mol)

conformer: shape, energy above the lowest (kcal/mol)
1: H15-O1-B2-O3 0°; O1-B2-O3-H16 180°; O1-B2-C4-C5 -1°; C4-C5-C6-C7 -180°; C6-C7-C8-C9 -180°, 0.00
2: H15-O1-B2-O3 180°; O1-B2-O3-H16 0°; O1-B2-C4-C5 -3°; C4-C5-C6-C7 180°; C6-C7-C8-C9 180°, 0.59
3: H15-O1-B2-O3 0°; O1-B2-O3-H16 180°; O1-B2-C4-C5 0°; C4-C5-C6-C7 180°; C6-C7-C8-C9 180°, 1.22